**Tautomeric equilibria (calculated, gas phase, 298.15 K, ±0.5 to 1 kcal/mol)**

| tautomer A | tautomer B | ΔH (A to B) (kcal/mol) | ΔG (A to B) (kcal/mol) |
| --- | --- | --- | --- |
| CN(CCC(=O)c1ncccc1C(O)S(C)(=O)=O)C1CN1CN | CN(CC=C(O)c1ncccc1C(O)S(C)(=O)=O)C1CN1CN | 10.0 | 10.1 |
| CS(=O)(=O)c1cccc(C(=O)CC2CC2)c1 | CS(=O)(=O)c1cccc(C(O)=CC2CC2)c1 | 7.9 | 8.0 |
| N#Cc1ccc(C(=O)C2CO2)cc1 | N#Cc1ccc(C(O)=C2CO2)cc1 | 16.3 | 16.3 |
| C=CCC(C(=O)O)C(=O)O | C=CCC(C(=O)O)=C(O)O | 7.1 | 7.5 |